## Bonds broken and formed, computed (isolated molecules, 298.15 K, bond dissociation enthalpies in kcal/mol, from a machine-learned potential, ±0.5 kcal/mol)

CCC(O)CSC + methane, C → CCSC + 1-propanol, CCCO
Broken: C-C in CCC(O)CSC 81.3, C-H in methane, C 104.7
Formed: C-C in CCSC 81.9, C-H in 1-propanol, CCCO 95.1
ΔH = 186.0 - 177.0 = 9.0 kcal/mol

C=CCBC(=C)C + chloromethane, CCl → propene, C=CC + C=C(C)BCCl
Broken: C-C in C=CCBC(=C)C 92.4, C-Cl in chloromethane, CCl 83.6
Formed: C-C in propene, C=CC 101.1, C-Cl in C=C(C)BCCl 75.4
ΔH = 176.0 - 176.5 = -0.5 kcal/mol

NC(=O)c1ccon1 + chloromethane, CCl → CNC(=O)c1ccon1 + hydrogen chloride, Cl
Broken: N-H in NC(=O)c1ccon1 116.5, C-Cl in chloromethane, CCl 83.6
Formed: N-C in CNC(=O)c1ccon1 99.4, H-Cl in hydrogen chloride, Cl 103.0
ΔH = 200.1 - 202.4 = -2.3 kcal/mol